**Calculated reaction thermochemistry (isolated molecules, 298.15 K, from a machine-learned potential, ±3 kJ/mol)**

reaction	heat of reaction (kJ/mol)	Gibbs energy of reaction (kJ/mol)
acetic acid (CC(=O)O) + NCc1cnc(N)nc1 -> CC(=O)Nc1ncc(CN)cn1 + water (O)	10.2	18.2
CC(=O)Nc1ncc(CN)c(Cl)n1 + hydrogen chloride (Cl) -> CC(=O)Nc1ncc(CN)cn1 + chlorine (ClCl)	131.7	127.5
ethane (CC) + NCc1cnc(NC=O)nc1 -> CC(=O)Nc1ncc(CN)cn1 + methane (C)	-28.8	-25.0
NCc1cnc(NC(=O)CCl)nc1 + hydrogen chloride (Cl) -> CC(=O)Nc1ncc(CN)cn1 + chlorine (ClCl)	99.7	95.6